A relaxed molecule, computed positions (Å). Atoms in the order of the SMILES, hydrogens last

24
C6H13O4P
C -1.000 -1.165 2.635
O -0.211 -1.634 1.535
P 0.388 -0.571 0.515
O 0.783 0.689 1.154
C -0.796 -0.440 -0.815
C -0.377 0.495 -1.955
C -0.263 1.957 -1.551
C -1.565 2.594 -1.166
O -2.641 2.043 -1.202
O 1.549 -1.396 -0.164
C 2.747 -1.626 0.591
H -1.054 -1.982 3.346
H -2.003 -0.911 2.296
H -0.533 -0.295 3.090
H -0.962 -1.450 -1.192
H -1.735 -0.098 -0.377
H -1.116 0.403 -2.751
H 0.578 0.161 -2.361
H 0.424 2.091 -0.713
H 0.142 2.554 -2.376
H -1.492 3.645 -0.835
H 2.559 -2.369 1.362
H 3.090 -0.698 1.043
H 3.487 -1.998 -0.109

Bonds of each atom but hydrogen, with their lengths:
C1: O2 1.433, H12 1.084, H13 1.089, H14 1.087
O2: C1 1.433, P3 1.590
P3: O2 1.590, O4 1.467, C5 1.785, O10 1.578
O4: P3 1.467
C5: P3 1.785, C6 1.533, H15 1.091, H16 1.091
C6: C5 1.533, C7 1.521, H17 1.090, H18 1.090
C7: C6 1.521, C8 1.500, H19 1.092, H20 1.096
C8: C7 1.500, O9 1.209, H21 1.104
O9: C8 1.209
O10: P3 1.578, C11 1.435
C11: O10 1.435, H22 1.087, H23 1.088, H24 1.084

Double bonds: P3=O4, C8=O9

SMILES: COP(=O)(CCCC=O)OC